Vibrations of COC(=O)[C@H]1C(=O)N[C@@H]1c1ccc(C)cc1, C12H13NO3 (calculated, isolated molecules, harmonic)

Harmonic vibrations (cm^-1): 17, 30, 35, 41, 61, 93, 148, 151, 173, 199, 205, 290, 306, 341, 368, 411, 419, 421, 485, 545, 569, 605, 646, 681, 730, 753, 794, 812, 834, 856, 864, 940, 963, 977, 988, 994, 1008, 1021, 1041, 1065, 1089, 1132, 1158, 1183, 1186, 1199, 1204, 1229, 1240, 1245, 1271, 1310, 1337, 1365, 1391, 1406, 1418, 1451, 1480, 1497, 1497, 1503, 1507, 1557, 1626, 1667, 1787, 1863, 3040, 3069, 3090, 3107, 3130, 3131, 3153, 3168, 3170, 3184, 3185, 3187, 3618
Zero-point energy: 6.318 eV
Entropy at 298.15 K (vibrations below 60 cm^-1 counted as 60): 529.5 J/(mol K)
Rotational constants (GHz): 1.033, 0.268, 0.239